Calculated interaction energies of ethylene glycol (OCCO) and bromine (BrBr), O···Br (gas phase, molecules kept rigid in the shapes that they have in contact, zero with the same shapes far apart, machine-learned potential, ±0.004 eV)

distance (Å)	interaction energy (eV)
2.25	-0.074
2.45	-0.229
2.65	-0.264
2.85	-0.247
3.05	-0.212
3.35	-0.157
3.65	-0.112
4.15	-0.063
4.65	-0.037
5.65	-0.013
6.65	-0.004
8.65	-0.001